Computed bond strengths (gas phase, 298.15 K, some bonds left out, from a machine-learned potential, ±2 kJ/mol)

FN1CCN(Cc2ccccc2)CC1

bond,radicals formed,bond dissociation enthalpy (kJ/mol)
C-H,FN1CCN(Cc2[c]cccc2)CC1 + [H],474.8
C-H,FN1CCN(Cc2cc[c]cc2)CC1 + [H],472.2
C-H,FN1CCN(Cc2c[c]ccc2)CC1 + [H],470.7
C-H,FN1[CH]CN(Cc2ccccc2)CC1 + [H],407.8
C-C,[CH2]N1CCN(F)CC1 + [c]1ccccc1,401.8
C-H,FN1C[CH]N(Cc2ccccc2)CC1 + [H],391.9
C-H,FN1CCN([CH]c2ccccc2)CC1 + [H],356.1
F-N,[F] + c1ccc(CN2CC[N]CC2)cc1,302.1
C-N,FN1CC[N]CC1 + [CH2]c1ccccc1,292.2

Sc1c(Cl)cccc1Br

bond,radicals formed,bond dissociation enthalpy (kJ/mol)
C-H,Sc1c(Cl)[c]ccc1Br + [H],478.8
C-H,Sc1c(Br)[c]ccc1Cl + [H],477.1
C-H,Sc1c(Cl)c[c]cc1Br + [H],475.8
C-Cl,Sc1[c]cccc1Br + [Cl],401.0
C-S,[SH] + Clc1[c]c(Br)ccc1,377.7
S-H,[S]c1c(Cl)cccc1Br + [H],352.6
C-Br,Sc1[c]cccc1Cl + [Br],341.2

CC(C)(C)N=CC=CCCl

bond,radicals formed,bond dissociation enthalpy (kJ/mol)
C-H,CC(C)(C)N=CC=[C]CCl + [H],456.9
C-H,CC(C)(C)N=C[C]=CCCl + [H],445.7
C-H,[CH2]C(C)(C)N=CC=CCCl + [H],423.8
C-C,[CH]=CC=NC(C)(C)C + [CH2]Cl,418.5
C-H,CC(C)(C)N=[C]C=CCCl + [H],400.0
C-H,CC(C)(C)N=CC=C[CH]Cl + [H],336.4
C-N,C[C](C)C + [N]=CC=CCCl,313.0
C-C,[CH3] + C[C](C)N=CC=CCCl,281.9
C-Cl,[CH2]C=CC=NC(C)(C)C + [Cl],272.9

COC1CC(C#N)CCC1=O

bond,radicals formed,bond dissociation enthalpy (kJ/mol)
C-C,COC1C[CH]CCC1=O + [C]#N,500.5
C-H,COC1[CH]C(C#N)CCC1=O + [H],424.1
C-H,COC1CC(C#N)[CH]CC1=O + [H],418.4
C-H,[CH2]OC1CC(C#N)CCC1=O + [H],409.5
C-H,COC1CC(C#N)C[CH]C1=O + [H],385.4
C-H,COC1C[C](C#N)CCC1=O + [H],382.7
C-O,[CH3] + N#CC1CCC(=O)C([O])C1,357.5
C-H,CO[C]1CC(C#N)CCC1=O + [H],348.5
C-O,C[O] + N#CC1C[CH]C(=O)CC1,326.2

N#Cc1cnnc2ccccc12

bond,radicals formed,bond dissociation enthalpy (kJ/mol)
C-C,[C]#N + [c]1cnnc2ccccc12,544.1
C-H,N#Cc1cnnc2[c]cccc12 + [H],485.0
C-H,N#Cc1cnnc2ccc[c]c12 + [H],479.3
C-H,N#Cc1cnnc2c[c]ccc12 + [H],474.3
C-H,N#Cc1cnnc2cc[c]cc12 + [H],474.2
C-H,N#Cc1[c]nnc2ccccc12 + [H],468.4

CN(C)COc1cccc(N)c1

bond,radicals formed,bond dissociation enthalpy (kJ/mol)
C-H,CN(C)COc1cc[c]c(N)c1 + [H],477.7
C-H,CN(C)COc1[c]ccc(N)c1 + [H],473.9
C-H,CN(C)COc1[c]c(N)ccc1 + [H],473.6
C-H,CN(C)COc1c[c]cc(N)c1 + [H],469.7
C-N,CN(C)COc1c[c]ccc1 + [NH2],435.1
C-O,CN(C)C[O] + Nc1c[c]ccc1,423.9
C-H,CN(C)[CH]Oc1cccc(N)c1 + [H],393.7
C-H,[CH2]N(C)COc1cccc(N)c1 + [H],391.5
N-H,CN(C)COc1cccc([NH])c1 + [H],378.1
C-N,C[N]C + [CH2]Oc1cccc(N)c1,342.0
C-N,[CH3] + C[N]COc1cccc(N)c1,340.7
C-O,[CH2]N(C)C + Nc1cccc([O])c1,260.4

C=CC12CCCC1(F)CCNC2

bond,radicals formed,bond dissociation enthalpy (kJ/mol)
C-F,C=CC12CCC[C]1CCNC2 + [F],476.0
C-H,[CH]=CC12CCCC1(F)CCNC2 + [H],459.0
C-H,C=[C]C12CCCC1(F)CCNC2 + [H],449.7
C-H,C=CC12CCCC1(F)[CH]CNC2 + [H],420.1
C-H,C=CC12[CH]CCC1(F)CCNC2 + [H],408.0
C-H,C=CC12CC[CH]C1(F)CCNC2 + [H],407.4
C-C,[CH]=C + FC12CCC[C]1CNCC2,406.9
C-H,C=CC12C[CH]CC1(F)CCNC2 + [H],404.1
N-H,C=CC12CCCC1(F)CC[N]C2 + [H],398.5
C-H,C=CC12[CH]NCCC1(F)CCC2 + [H],395.4
C-H,C=CC12CCCC1(F)C[CH]NC2 + [H],387.7